Enthalpies of isomers of C11H9F3S, computed (gas phase, 298.15 K, from a machine-learned potential, ±0.2 kcal/mol):

| isomer | ΔH relative to the lowest isomer listed (kcal/mol) |
| --- | --- |
| C=C(/C=C\S)c1ccc(C(F)(F)F)cc1 | 0.9 |
| C=C(/C=C/S)c1ccc(C(F)(F)F)cc1 | 0.0 |